Calculated geometry (gas phase, Å, at the energy minimum)

48
C15H24N4O5
H -2.463 0.988 3.167
C -0.537 1.668 1.297
H -0.318 -3.237 -1.345
O 0.466 0.921 0.556
O 0.566 -1.756 -0.327
H 3.225 -4.794 -3.717
C 2.545 -2.826 -4.081
H 5.131 -3.492 -4.306
H -1.093 4.106 2.365
H 0.966 2.142 4.441
C -1.952 -0.299 0.916
H -2.380 1.647 0.190
O 1.309 -2.940 -3.533
N -1.792 -2.025 -0.666
C -2.838 1.554 2.313
C -1.975 1.201 1.099
H 2.602 -4.534 -5.327
O -1.968 -0.614 -0.392
H -3.843 1.172 2.127
N 2.991 -1.618 -4.137
H 1.704 -0.129 1.904
N 4.562 -3.897 -5.038
H -1.792 -2.442 0.267
C 0.152 1.341 2.626
H 0.925 3.276 3.107
H -3.724 3.089 3.459
C 1.971 -0.850 -3.576
C -1.717 3.779 3.195
H 2.129 1.592 1.654
C -2.961 3.031 2.679
C 0.356 2.484 3.603
H 0.499 -0.796 -0.198
H -3.361 3.594 1.831
C 0.951 -1.652 -3.211
H -0.329 0.490 3.108
O -1.904 -1.111 1.804
N -0.851 3.089 4.144
H -1.170 -1.816 -3.189
C -0.443 -2.162 -1.206
H -2.084 4.696 3.664
C -0.360 -1.451 -2.556
H -0.450 2.722 1.028
H 2.051 0.217 -3.472
C 1.313 0.872 1.740
H -1.365 2.439 4.722
H 4.553 -3.206 -5.777
C 3.212 -4.083 -4.544
H -0.509 -0.382 -2.406

Structure: NCc1ncc(C[C@@H](O)NOC(=O)[C@H]2CCCNC[C@@H]3CO[C@H]32)o1

19
C8H7NO3
O 1.888 -1.701 1.918
H -0.931 0.642 -3.059
H -0.614 -2.443 2.263
O -0.533 -1.239 -1.398
C -0.994 1.016 -2.043
H -1.171 1.250 0.581
H 0.857 0.961 1.773
H -1.984 1.433 -1.855
C 0.886 -1.134 1.587
N -0.408 -1.578 1.788
C -0.730 -0.094 -1.072
C -0.685 0.293 0.414
C -1.388 -0.800 1.205
C 0.767 0.256 0.943
C 2.655 0.784 -0.852
O -2.573 -0.978 1.293
C 1.811 0.539 -0.030
H 3.411 0.983 -1.569
H -0.264 1.811 -1.887

Structure: C#C[C@@H]1C(=O)NC(=O)[C@@H]1C(C)=O

22
C6H11FN2O2
O -3.009 -0.258 0.349
H -1.843 0.700 -1.156
H -3.127 -2.092 -0.703
C 2.875 0.533 0.375
C 0.691 -0.126 -0.502
C -1.062 -1.757 -0.041
C -2.678 0.026 -1.019
H -0.593 -2.277 -0.875
N 0.890 1.579 1.290
C -2.437 -1.293 -0.451
F 3.665 1.592 0.807
O 0.902 -0.527 -1.635
H 1.579 2.126 1.789
N -0.199 -0.673 0.349
H -3.529 0.177 -1.669
C 1.485 1.047 0.071
H -1.157 -2.453 0.793
H -0.318 -0.210 1.236
H 0.126 2.204 1.070
H 2.845 -0.202 1.179
H 3.325 0.106 -0.517
H 1.568 1.778 -0.738

Structure: N[C@@H](CF)C(=O)NC[C@@H]1CO1

50
C15H26N6O2S
H 2.742 0.438 -1.384
H -1.157 4.411 1.383
H 1.037 -1.316 -1.082
C -3.247 0.922 -1.386
H 3.676 1.029 -0.017
N 0.675 -3.472 0.120
H -0.094 3.440 -0.151
N -0.084 -6.521 2.310
H 2.945 4.315 0.169
H -2.658 3.297 -0.733
H 3.883 3.033 -0.216
H 0.198 -7.989 0.882
S -0.002 -4.877 2.385
C -1.452 -0.623 -0.492
C 1.663 1.805 -0.141
H 0.775 -6.105 -0.889
H -3.560 -0.670 -0.025
H -0.561 2.054 1.842
C 0.588 -2.277 0.780
C 0.439 -4.692 0.736
O -2.217 1.700 -1.962
N -1.698 3.645 1.779
N -1.279 2.401 1.220
C 0.208 -6.929 1.092
H -2.699 0.687 0.685
H 1.680 2.130 0.908
H 0.190 1.254 -1.587
H 3.044 -1.323 0.378
H -1.305 -0.720 -1.573
O 0.287 -2.238 1.960
H -1.366 3.499 -1.921
C -2.785 0.077 -0.212
C -0.182 0.002 0.114
H -1.523 -1.638 -0.096
C 0.517 -5.929 0.144
N 3.179 3.672 -0.574
H 2.099 2.713 -1.910
C -0.721 2.539 -0.131
H -2.662 3.796 1.519
N 1.986 2.990 -0.942
H -0.346 0.116 1.188
H -3.588 0.276 -2.195
C 2.683 0.690 -0.319
H 0.908 -3.475 -0.858
C 0.225 1.368 -0.496
H -4.082 1.570 -1.094
C 0.939 -1.044 -0.023
C 2.291 -0.539 0.473
H 2.206 -0.301 1.536
C -1.794 2.806 -1.196

Structure: NN[C@@H]1CC[C@@H](C(=O)Nc2ccns2)[C@@H]2CCCOC[C@@H](NN)[C@H]21

30
C8H12Br2FNO3S3
O 0.205 0.040 1.944
N -1.332 0.600 -1.993
C -1.256 0.148 -0.623
S 2.170 -1.531 1.182
H 0.803 0.551 -0.459
Br -4.451 -0.672 1.059
C 0.183 -0.344 -0.413
H -0.349 -0.051 -3.725
O -2.123 -0.947 -0.455
Br -1.294 1.621 3.519
H -0.785 1.447 -2.093
C 3.212 -0.326 0.321
O 2.262 1.833 0.960
C -1.126 0.507 1.967
H 2.860 -0.193 -0.702
H 1.607 1.483 1.574
H -1.551 -1.185 -3.072
H -1.825 -0.318 2.075
H -3.912 -1.505 -1.199
F -0.299 -2.029 1.221
H 3.721 0.842 2.053
H 4.169 -0.849 0.267
C -3.474 -0.686 -0.641
H -3.654 0.276 -1.107
C -0.777 -0.468 -2.819
H 4.199 1.552 0.506
C 0.474 -0.938 0.956
S 0.525 -1.380 -1.855
S -1.587 1.514 0.531
C 3.406 1.008 1.020

Structure: OCCS[C@@]1(F)O[C@@H](Br)S[C@@]2(OCBr)NCS[C@@H]21

30
C11H15NO2S
H -1.713 0.049 -1.081
C 0.604 1.275 0.155
H 0.051 2.222 3.345
C 0.760 -3.095 0.896
H 2.841 -3.462 1.575
C 2.206 -2.753 1.068
C 0.860 -0.610 1.641
C -2.945 0.619 -2.758
N -0.967 1.813 -1.993
C 0.275 1.586 2.501
H -1.532 2.528 -1.555
H 2.687 -2.181 0.289
H -3.607 1.281 -2.199
C 0.300 2.119 1.220
C -1.598 0.495 -2.074
H 0.407 -4.038 1.285
S 0.584 1.918 -1.489
H -3.424 -0.356 -2.822
C 1.165 -2.038 1.894
H 0.263 -2.755 -0.000
H -2.828 1.019 -3.763
H 1.140 -0.677 -0.506
H 0.114 3.168 1.041
C 0.549 0.236 2.705
O 0.875 3.312 -1.418
H 0.530 -0.167 3.710
H 1.108 -2.324 2.935
H -0.930 -0.140 -2.653
O 1.340 1.023 -2.302
C 0.884 -0.071 0.352

Structure: CCNS(=O)(=O)c1cccc(C2CC2)c1